Distorted molecules: calculated positions (Å) and forces (eV/Å, ±0.009); atoms in the order of the SMILES, hydrogens last

FCC1=C[C@@H]1c1ccc(C(F)(F)F)cc1

Energy above the relaxed shape: 1.560 eV

F1: at (3.922, -1.887, 1.687); force (1.767, 0.821, 0.971)
C2: at (2.824, -2.154, 0.979); force (-1.974, -2.391, 1.567)
C3: at (2.590, -1.235, -0.063); force (-1.266, -0.409, -0.345)
C4: at (2.939, -0.211, -0.688); force (0.797, 3.810, -2.390)
C5: at (1.547, -0.752, -1.098); force (2.024, -0.378, 0.859)
C6: at (0.303, -0.144, -0.669); force (-0.971, 2.259, 1.548)
C7: at (0.180, 0.724, 0.528); force (1.945, -4.176, -4.376)
C8: at (-1.017, 1.167, 0.851); force (-0.144, 3.942, 4.804)
C9: at (-2.164, 1.010, 0.174); force (0.434, -0.157, -1.926)
C10: at (-3.389, 1.750, 0.547); force (-1.301, -4.908, -0.786)
F11: at (-4.002, 2.286, -0.476); force (-0.345, 0.761, -0.329)
F12: at (-4.312, 0.679, 0.986); force (1.132, 2.224, -0.219)
F13: at (-3.209, 2.577, 1.493); force (-0.341, 1.414, 1.475)
C14: at (-2.002, 0.292, -1.001); force (-3.295, 0.016, -0.792)
C15: at (-0.850, -0.266, -1.457); force (1.904, -0.158, 1.828)
H16: at (3.001, -3.159, 0.550); force (-0.700, 0.192, 0.293)
H17: at (1.943, -2.121, 1.721); force (1.034, -0.457, -1.237)
H18: at (3.618, 0.653, -0.934); force (-0.893, -1.338, 0.554)
H19: at (1.526, -1.297, -2.023); force (-0.211, -0.229, -0.313)
H20: at (1.047, 0.837, 1.087); force (1.173, 0.549, 1.102)
H21: at (-0.979, 1.869, 1.748); force (-0.488, -1.047, -1.033)
H22: at (-2.908, 0.129, -1.578); force (0.087, 0.057, -0.175)
H23: at (-0.776, -0.902, -2.293); force (-0.366, -0.399, -1.080)

C=C[C@@H](CC=O)CC(C)=O

Energy above the relaxed shape: 0.437 eV

C1: at (-2.919, 0.884, -0.863); force (0.025, -0.009, 0.008)
C2: at (-1.799, 0.167, -0.931); force (-0.020, 0.000, -0.024)
C3: at (-0.797, 0.080, 0.185); force (-0.056, -0.007, -0.016)
C4: at (-0.705, -1.340, 0.747); force (0.021, -0.038, 0.032)
C5: at (-0.211, -2.413, -0.178); force (0.004, 0.022, -0.037)
O6: at (0.143, -2.252, -1.324); force (0.003, 0.009, 0.026)
C7: at (0.555, 0.622, -0.280); force (0.034, -0.025, 0.496)
C8: at (1.581, 0.781, 0.819); force (-1.208, -0.747, 5.165)
C9: at (2.964, 1.180, 0.374); force (-0.231, -0.084, 0.414)
O10: at (1.285, 0.595, 2.106); force (1.428, 0.884, -6.084)
H11: at (-3.614, 0.923, -1.689); force (-0.008, -0.005, -0.007)
H12: at (-3.169, 1.452, 0.024); force (0.000, 0.006, 0.007)
H13: at (-1.570, -0.395, -1.830); force (-0.001, 0.001, 0.001)
H14: at (-1.142, 0.713, 1.004); force (0.015, 0.001, -0.004)
H15: at (-0.058, -1.356, 1.630); force (-0.006, 0.017, -0.017)
H16: at (-1.688, -1.667, 1.100); force (-0.001, 0.010, -0.004)
H17: at (-0.178, -3.423, 0.270); force (-0.008, -0.007, 0.005)
H18: at (0.414, 1.613, -0.723); force (0.024, 0.010, 0.022)
H19: at (0.975, -0.001, -1.071); force (0.039, -0.011, 0.020)
H20: at (2.917, 2.079, -0.242); force (-0.044, 0.002, 0.009)
H21: at (3.600, 1.351, 1.237); force (0.011, 0.006, -0.010)
H22: at (3.387, 0.390, -0.246); force (-0.020, -0.038, -0.001)